# Reaction energies, calculated (isolated molecules, 298.15 K, from a machine-learned potential, ±0.8 kcal/mol)

reaction: type | reaction enthalpy (kcal/mol) | Gibbs energy of reaction (kcal/mol)
- O=C(O)c1cccc2cc(C3CC3)[nH]c12 + [H][H] -> CCCc1cc2cccc(C(=O)O)c2[nH]1: opening of the three-membered ring with hydrogen | -36.3 | -28.4
- O=[N+]([O-])CNc1cccc(C(F)(F)F)c1 + C -> Cc1cccc(NC[N+](=O)[O-])c1 + FC(F)F: exchange of groups with methane | 4.7 | 2.0
- CNc1ccc(F)c2cnnnc12 + ClCl -> CNc1ccc(F)c2c(Cl)nnnc12 + Cl: chlorination of the aromatic ring | -26.6 | -26.1
- CCOCCONC1CCCCS1 + ClCl -> CCOCCONC1CCC(Cl)CS1 + Cl: chlorination of a saturated carbon | -29.4 | -28.7
- CCc1cnc(CC)cn1 + ClCl -> CCc1cnc(CC)c(Cl)n1 + Cl: chlorination of the aromatic ring | -30.7 | -29.9
- COc1cccc(C)c1 + ClCl -> COc1cccc(CCl)c1 + Cl: chlorination of a saturated carbon | -27.3 | -26.3
- CC(=O)Oc1cocc1N + O[N+](=O)[O-] -> CC(=O)Oc1c(N)coc1[N+](=O)[O-] + O: nitration of the aromatic ring with nitric acid | -25.1 | -23.2
- CC(=O)CCC(C)(N)O + C -> CC(N)O + CCCC(C)=O: exchange of groups with methane | 9.2 | 6.0